# Computed bond strengths (isolated molecules, 298.15 K, some bonds left out, ±3 kJ/mol)

## CCc1cccc(C=CCNC(C)=O)c1

bond: radicals formed; bond dissociation enthalpy (kJ/mol)
- C-C: CCc1c[c]ccc1 + [CH]=CCNC(C)=O; 488
- C-H: CCc1cc[c]c(C=CCNC(C)=O)c1 + [H]; 473
- C-H: CCc1[c]ccc(C=CCNC(C)=O)c1 + [H]; 472
- C-H: CCc1c[c]cc(C=CCNC(C)=O)c1 + [H]; 471
- C-H: CCc1[c]c(C=CCNC(C)=O)ccc1 + [H]; 469
- C-H: CCc1cccc(C=[C]CNC(C)=O)c1 + [H]; 455
- N-H: CCc1cccc(C=CC[N]C(C)=O)c1 + [H]; 452
- C-C: [CH2]C + CC(=O)NCC=Cc1c[c]ccc1; 428
- C-H: [CH2]Cc1cccc(C=CCNC(C)=O)c1 + [H]; 426
- C-H: [CH2]C(=O)NCC=Cc1cccc(CC)c1 + [H]; 412
- C-N: CCc1cccc(C=CC[NH])c1 + C[C]=O; 407
- C-C: [CH]=Cc1cccc(CC)c1 + [CH2]NC(C)=O; 395
- C-C: CCc1cccc(C=CCN[C]=O)c1 + [CH3]; 368
- C-H: C[CH]c1cccc(C=CCNC(C)=O)c1 + [H]; 366
- C-C: [CH3] + [CH2]c1cccc(C=CCNC(C)=O)c1; 326
- C-N: [CH2]C=Cc1cccc(CC)c1 + CC([NH])=O; 319
- C-H: CCc1cccc(C=C[CH]NC(C)=O)c1 + [H]; 317

## CC(=O)NC(=N)Cc1cccs1

- C-H: CC(=O)NC(=N)Cc1cc[c]s1 + [H]; 492
- C-H: CC(=O)NC(=N)Cc1c[c]cs1 + [H]; 484
- C-H: CC(=O)NC(=N)Cc1[c]ccs1 + [H]; 482
- N-H: CC(=O)[N]C(=N)Cc1cccs1 + [H]; 437
- C-N: CC([NH])=O + N=[C]Cc1cccs1; 431
- C-C: [CH2]C(=N)NC(C)=O + [c]1cccs1; 421
- C-H: [CH2]C(=O)NC(=N)Cc1cccs1 + [H]; 412
- N-H: CC(=O)NC(=[N])Cc1cccs1 + [H]; 407
- C-N: C[C]=O + [NH]C(=N)Cc1cccs1; 383
- C-C: [CH3] + N=C(Cc1cccs1)N[C]=O; 370
- C-H: CC(=O)NC(=N)[CH]c1cccs1 + [H]; 354
- C-C: CC(=O)N[C]=N + [CH2]c1cccs1; 317

## CC(=O)c1cccc(C(=O)NCC(C)(C)C)c1

- C-H: CC(=O)c1c[c]cc(C(=O)NCC(C)(C)C)c1 + [H]; 472
- C-H: CC(=O)c1[c]ccc(C(=O)NCC(C)(C)C)c1 + [H]; 469
- C-H: CC(=O)c1[c]c(C(=O)NCC(C)(C)C)ccc1 + [H]; 468
- C-H: CC(=O)c1cc[c]c(C(=O)NCC(C)(C)C)c1 + [H]; 464
- N-H: CC(=O)c1cccc(C(=O)[N]CC(C)(C)C)c1 + [H]; 444
- C-H: [CH2]C(C)(C)CNC(=O)c1cccc(C(C)=O)c1 + [H]; 429
- C-C: CC(=O)c1c[c]ccc1 + CC(C)(C)CN[C]=O; 425
- C-C: C[C]=O + CC(C)(C)CNC(=O)c1c[c]ccc1; 411
- C-N: CC(=O)c1cccc([C]=O)c1 + CC(C)(C)C[NH]; 406
- C-H: [CH2]C(=O)c1cccc(C(=O)NCC(C)(C)C)c1 + [H]; 404
- C-N: CC(=O)c1cccc(C([NH])=O)c1 + [CH2]C(C)(C)C; 404
- C-H: CC(=O)c1cccc(C(=O)N[CH]C(C)(C)C)c1 + [H]; 392
- C-C: C[C](C)CNC(=O)c1cccc(C(C)=O)c1 + [CH3]; 369
- C-C: [CH3] + CC(C)(C)CNC(=O)c1cccc([C]=O)c1; 358
- C-C: [CH2]NC(=O)c1cccc(C(C)=O)c1 + C[C](C)C; 339